Calculated forces (±0.009 eV/Å), one bond to hydrogen stretched or pressed. Atoms in the order of the SMILES, hydrogens last

| molecule | bond | relaxed length (Å) | length (Å) | force on H, away from its neighbour (eV/Å) | energy above the relaxed shape (eV) |
| --- | --- | --- | --- | --- | --- |
| CS/C=C/c1ccncc1 | C4–H15 | 1.085 | 1.409 | -4.670 | 1.024 |
| COC(=O)n1ccc(=O)cc1 | C1–H13 | 1.086 | 0.956 | 6.463 | 0.368 |